**Electron affinities of radicals, computed (gas phase, 298.15 K, ±3 kJ/mol)**

radical: anion; electron affinity (kJ/mol)
[O]C(=Cc1ccc(C(F)(F)F)cc1)CB(O)O: [O-]C(=Cc1ccc(C(F)(F)F)cc1)CB(O)O; 292
[O]B(O)CC(O)=Cc1ccc(C(F)(F)F)cc1: [O-]B(O)CC(O)=Cc1ccc(C(F)(F)F)cc1; 382